Calculated bonds broken and formed (gas phase, 298.15 K, bond dissociation enthalpies in kJ/mol, ±2 kJ/mol):

CN(C)C(C)(C)CCO + hydrogen chloride, Cl -> OCCl + CN(C)C(C)(C)C; broken C-C in CN(C)C(C)(C)CCO 372.6, Cl-H in hydrogen chloride, Cl 431.1; formed C-Cl in OCCl 348.1, C-H in CN(C)C(C)(C)C 424.0; ΔH 803.7 - 772.1 = 31.6 kJ/mol

CN(C)C(C)(C)CCl + water, O -> methanol, CO + CC(CCl)N(C)C; broken C-C in CN(C)C(C)(C)CCl 314.4, O-H in water, O 496.4; formed C-O in methanol, CO 384.1, C-H in CC(CCl)N(C)C 361.7; ΔH 810.8 - 745.8 = 65.0 kJ/mol

CN(C)CC(C)(C)Br + chloromethane, CCl -> trimethylamine, CN(C)C + CC(C)(Br)CCl; broken N-C in CN(C)CC(C)(C)Br 318.4, C-Cl in chloromethane, CCl 349.7; formed N-C in trimethylamine, CN(C)C 329.9, C-Cl in CC(C)(Br)CCl 345.5; ΔH 668.1 - 675.4 = -7.3 kJ/mol

CN(C)CC(C)(C)N + hydrogen chloride, Cl -> CN(C)CC(C)(N)Cl + methane, C; broken C-C in CN(C)CC(C)(C)N 331.6, Cl-H in hydrogen chloride, Cl 431.1; formed C-Cl in CN(C)CC(C)(N)Cl 337.4, C-H in methane, C 438.0; ΔH 762.7 - 775.4 = -12.7 kJ/mol